# Calculated interaction energies (isolated molecules, molecules kept rigid in the shapes that they have in contact, zero with the same shapes far apart, ±0.4 kJ/mol)

## CC(C)CO and COC=O, H···O

distance (Å): energy (kJ/mol)
1.53: -11
1.73: -25
1.93: -29
2.13: -27
2.33: -24
2.63: -18
2.93: -13
3.43: -8
3.93: -5
4.93: -2
5.93: -1
7.93: 0

## C#CCC(F)F and Fc1ccccc1, C···C

3.12: -8
3.32: -17
3.52: -19
3.72: -17
3.92: -15
4.22: -12
4.52: -9
5.02: -5
5.52: -3
6.52: -1
7.52: -1
9.52: 0

## OC1CCCC1 and c1ccncc1, H···N

1.52: -11
1.72: -29
1.92: -33
2.12: -31
2.32: -27
2.62: -20
2.92: -15
3.42: -9
3.92: -6
4.92: -3
5.92: -1
7.92: 0

## SC1C=C1 and C1CCOC1, S···C

3.54: -11
3.74: -20
3.94: -22
4.14: -21
4.34: -19
4.64: -15
4.94: -11
5.44: -7
5.94: -4
6.94: -2
7.94: -1
9.94: 0

## C=C[C@@H](Br)CO and CF, Br···C

3.46: -9
3.66: -17
3.86: -18
4.06: -17
4.26: -15
4.56: -11
4.86: -8
5.36: -5
5.86: -3
6.86: -1
7.86: 0
9.86: 0

## O=C=CCC=O and c1ccoc1, C···C

2.81: -11
3.01: -20
3.21: -22
3.41: -21
3.61: -18
3.91: -14
4.21: -11
4.71: -7
5.21: -4
6.21: -2
7.21: -1
9.21: 0